## Calculated bond lengths and angles (isolated molecules, atoms numbered as in the SMILES, hydrogens last)

### C[C@@H]([C@H](O)CCO)[Si](C)(C)c1nc[nH]c1S

{"bond": "C1-C2", "length_angstrom": 1.533}
{"bond": "C2-C3", "length_angstrom": 1.545}
{"bond": "C3-O4", "length_angstrom": 1.420}
{"bond": "C3-C5", "length_angstrom": 1.522}
{"bond": "C5-C6", "length_angstrom": 1.522}
{"bond": "C6-O7", "length_angstrom": 1.413}
{"bond": "C2-Si8", "length_angstrom": 1.882}
{"bond": "Si8-C9", "length_angstrom": 1.867}
{"bond": "Si8-C10", "length_angstrom": 1.869}
{"bond": "Si8-C11", "length_angstrom": 1.880}
{"bond": "C11:N12", "length_angstrom": 1.391}
{"bond": "N12:C13", "length_angstrom": 1.313}
{"bond": "C13:N14", "length_angstrom": 1.350}
{"bond": "N14:C15", "length_angstrom": 1.379}
{"bond": "C15-S16", "length_angstrom": 1.747}
{"bond": "C15:C11", "length_angstrom": 1.378}

{"angle": "C1-C2-C3", "value_degrees": 112.0}
{"angle": "C1-C2-Si8", "value_degrees": 112.6}
{"angle": "C3-C2-Si8", "value_degrees": 115.3}
{"angle": "C2-C3-O4", "value_degrees": 111.9}
{"angle": "C2-C3-C5", "value_degrees": 112.1}
{"angle": "O4-C3-C5", "value_degrees": 107.4}
{"angle": "C3-C5-C6", "value_degrees": 113.1}
{"angle": "C5-C6-O7", "value_degrees": 112.9}
{"angle": "C2-Si8-C9", "value_degrees": 109.5}
{"angle": "C2-Si8-C10", "value_degrees": 110.1}
{"angle": "C2-Si8-C11", "value_degrees": 110.5}
{"angle": "C9-Si8-C10", "value_degrees": 109.5}
{"angle": "C9-Si8-C11", "value_degrees": 109.4}
{"angle": "C10-Si8-C11", "value_degrees": 107.9}

### C[C@@H](/C(S)=N/c1sccc1B(O)O)S(=O)(=O)c1nc(P(C)C)n[nH]1

{"bond": "C1-C2", "length_angstrom": 1.529}
{"bond": "C2-C3", "length_angstrom": 1.511}
{"bond": "C3-S4", "length_angstrom": 1.770}
{"bond": "C3=N5", "length_angstrom": 1.276}
{"bond": "N5-C6", "length_angstrom": 1.381}
{"bond": "C6:S7", "length_angstrom": 1.745}
{"bond": "S7:C8", "length_angstrom": 1.707}
{"bond": "C8:C9", "length_angstrom": 1.364}
{"bond": "C9:C10", "length_angstrom": 1.424}
{"bond": "C10-B11", "length_angstrom": 1.572}
{"bond": "B11-O12", "length_angstrom": 1.356}
{"bond": "B11-O13", "length_angstrom": 1.363}
{"bond": "C2-S14", "length_angstrom": 1.799}
{"bond": "S14=O15", "length_angstrom": 1.433}
{"bond": "S14=O16", "length_angstrom": 1.427}
{"bond": "S14-C17", "length_angstrom": 1.757}
{"bond": "C17:N18", "length_angstrom": 1.316}
{"bond": "N18:C19", "length_angstrom": 1.370}
{"bond": "C19-P20", "length_angstrom": 1.821}
{"bond": "P20-C21", "length_angstrom": 1.832}
{"bond": "P20-C22", "length_angstrom": 1.840}
{"bond": "C19:N23", "length_angstrom": 1.332}
{"bond": "N23:N24", "length_angstrom": 1.346}
{"bond": "C10:C6", "length_angstrom": 1.387}
{"bond": "N24:C17", "length_angstrom": 1.337}

{"angle": "C1-C2-C3", "value_degrees": 112.1}
{"angle": "C1-C2-S14", "value_degrees": 107.4}
{"angle": "C3-C2-S14", "value_degrees": 113.6}
{"angle": "C2-C3-S4", "value_degrees": 115.0}
{"angle": "C2-C3-N5", "value_degrees": 119.4}
{"angle": "S4-C3-N5", "value_degrees": 125.6}
{"angle": "C3-N5-C6", "value_degrees": 127.5}
{"angle": "N5-C6-S7", "value_degrees": 125.9}
{"angle": "N5-C6-C10", "value_degrees": 122.5}
{"angle": "S7-C6-C10", "value_degrees": 111.5}
{"angle": "C6-S7-C8", "value_degrees": 91.6}
{"angle": "S7-C8-C9", "value_degrees": 111.9}
{"angle": "C8-C9-C10", "value_degrees": 114.1}
{"angle": "C9-C10-B11", "value_degrees": 123.7}

### C[C@@H](/C(S)=N\c1sccc1B(O)O)S(=O)(=O)c1nc(P(C)C)n[nH]1

{"bond": "C1-C2", "length_angstrom": 1.529}
{"bond": "C2-C3", "length_angstrom": 1.517}
{"bond": "C3-S4", "length_angstrom": 1.748}
{"bond": "C3=N5", "length_angstrom": 1.282}
{"bond": "N5-C6", "length_angstrom": 1.404}
{"bond": "C6:S7", "length_angstrom": 1.726}
{"bond": "S7:C8", "length_angstrom": 1.721}
{"bond": "C8:C9", "length_angstrom": 1.360}
{"bond": "C9:C10", "length_angstrom": 1.434}
{"bond": "C10-B11", "length_angstrom": 1.556}
{"bond": "B11-O12", "length_angstrom": 1.362}
{"bond": "B11-O13", "length_angstrom": 1.363}
{"bond": "C2-S14", "length_angstrom": 1.798}
{"bond": "S14=O15", "length_angstrom": 1.433}
{"bond": "S14=O16", "length_angstrom": 1.430}
{"bond": "S14-C17", "length_angstrom": 1.760}
{"bond": "C17:N18", "length_angstrom": 1.314}
{"bond": "N18:C19", "length_angstrom": 1.368}
{"bond": "C19-P20", "length_angstrom": 1.820}
{"bond": "P20-C21", "length_angstrom": 1.833}
{"bond": "P20-C22", "length_angstrom": 1.838}
{"bond": "C19:N23", "length_angstrom": 1.333}
{"bond": "N23:N24", "length_angstrom": 1.345}
{"bond": "C10:C6", "length_angstrom": 1.374}
{"bond": "N24:C17", "length_angstrom": 1.343}

{"angle": "C1-C2-C3", "value_degrees": 113.1}
{"angle": "C1-C2-S14", "value_degrees": 107.3}
{"angle": "C3-C2-S14", "value_degrees": 115.1}
{"angle": "C2-C3-S4", "value_degrees": 120.8}
{"angle": "C2-C3-N5", "value_degrees": 123.2}
{"angle": "S4-C3-N5", "value_degrees": 115.9}
{"angle": "C3-N5-C6", "value_degrees": 119.9}
{"angle": "N5-C6-S7", "value_degrees": 120.4}
{"angle": "N5-C6-C10", "value_degrees": 126.8}
{"angle": "S7-C6-C10", "value_degrees": 112.7}
{"angle": "C6-S7-C8", "value_degrees": 91.3}
{"angle": "S7-C8-C9", "value_degrees": 111.6}
{"angle": "C8-C9-C10", "value_degrees": 113.8}
{"angle": "C9-C10-B11", "value_degrees": 126.0}

### CC(C)(B(O)O)c1ncoc1CO[C@@]12CCCC[C@@H]1CC2

{"bond": "C1-C2", "length_angstrom": 1.543}
{"bond": "C2-C3", "length_angstrom": 1.537}
{"bond": "C2-B4", "length_angstrom": 1.586}
{"bond": "B4-O5", "length_angstrom": 1.370}
{"bond": "B4-O6", "length_angstrom": 1.365}
{"bond": "C2-C7", "length_angstrom": 1.500}
{"bond": "C7:N8", "length_angstrom": 1.400}
{"bond": "N8:C9", "length_angstrom": 1.286}
{"bond": "C9:O10", "length_angstrom": 1.349}
{"bond": "O10:C11", "length_angstrom": 1.373}
{"bond": "C11-C12", "length_angstrom": 1.484}
{"bond": "C12-O13", "length_angstrom": 1.416}
{"bond": "O13-C14", "length_angstrom": 1.422}
{"bond": "C14-C15", "length_angstrom": 1.529}
{"bond": "C15-C16", "length_angstrom": 1.524}
{"bond": "C16-C17", "length_angstrom": 1.525}
{"bond": "C17-C18", "length_angstrom": 1.526}
{"bond": "C18-C19", "length_angstrom": 1.518}
{"bond": "C19-C20", "length_angstrom": 1.547}
{"bond": "C20-C21", "length_angstrom": 1.548}
{"bond": "C11:C7", "length_angstrom": 1.354}
{"bond": "C19-C14", "length_angstrom": 1.541}
{"bond": "C21-C14", "length_angstrom": 1.545}

{"angle": "C1-C2-C3", "value_degrees": 108.7}
{"angle": "C1-C2-B4", "value_degrees": 105.4}
{"angle": "C1-C2-C7", "value_degrees": 109.1}
{"angle": "C3-C2-B4", "value_degrees": 112.1}
{"angle": "C3-C2-C7", "value_degrees": 108.5}
{"angle": "B4-C2-C7", "value_degrees": 113.0}
{"angle": "C2-B4-O5", "value_degrees": 122.8}
{"angle": "C2-B4-O6", "value_degrees": 119.6}
{"angle": "O5-B4-O6", "value_degrees": 117.1}
{"angle": "C2-C7-N8", "value_degrees": 121.2}
{"angle": "C2-C7-C11", "value_degrees": 130.6}
{"angle": "N8-C7-C11", "value_degrees": 108.1}
{"angle": "C7-N8-C9", "value_degrees": 104.6}
{"angle": "N8-C9-O10", "value_degrees": 114.9}